Isomers, computed (gas phase, 298.15 K)

**C11H18O3 (±0.6 kcal/mol)**

isomer: ΔH relative to the lowest isomer listed (kcal/mol)
CC(=O)C[C@@H](O)/C=C/C(=O)C(C)(C)C: 0.0
CC(=O)CC(=O)/C=C/[C@@H](O)C(C)(C)C: 1.9
CC(C)(C)[C@@H](O)[C@H](O)Cc1ccco1: 3.9
CO[C@@](O)(CC(C)(C)C)c1ccco1: 10.5
COC(Cc1ccco1)(OC)C(C)C: 21.6

**C6H6 (±0.3 kcal/mol)**

C#CC(=C)C=C: 0.0
C#CC1=CCC1: 9.4
C#C[C@@H]1C=CC1: 14.0
CC#CC1=CC1: 29.9
C#CC1=C[C@@H]1C: 32.4
CC#CC1C=C1: 33.1
C#CCC1=CC1: 36.5
C#CCC1C=C1: 37.3

**C15H20O (±0.3 kcal/mol)**

C=C[C@@H](CC)OC/C=C\Cc1ccccc1: 0.0
C=C[C@@H](CC)OC/C=C/Cc1ccccc1: 0.2

**C8H12O4 (±0.2 kcal/mol)**

CCCC(=O)/C=C(\O)OC(C)=O: 0.0
CCCC(=O)/C=C(/O)OC(C)=O: 9.0